## Calculated bond lengths and angles (gas phase, atoms numbered as in the SMILES, hydrogens last)

### N[C@@H](Cc1ccccc1)C[N+](=O)[O-]

| bond | length (Å) |
| --- | --- |
| N1-C2 | 1.452 |
| C2-C3 | 1.535 |
| C3-C4 | 1.507 |
| C4:C5 | 1.397 |
| C5:C6 | 1.391 |
| C6:C7 | 1.391 |
| C7:C8 | 1.390 |
| C8:C9 | 1.391 |
| C2-C10 | 1.533 |
| C10-N11 | 1.492 |
| N11=O12 | 1.223 |
| N11-O13 | 1.222 |
| C9:C4 | 1.396 |
| N1-H14 | 1.011 |
| N1-H15 | 1.013 |
| C2-H16 | 1.090 |
| C3-H17 | 1.089 |
| C3-H18 | 1.092 |
| C5-H19 | 1.082 |
| C6-H20 | 1.081 |
| C7-H21 | 1.081 |
| C8-H22 | 1.081 |
| C9-H23 | 1.083 |
| C10-H24 | 1.086 |
| C10-H25 | 1.087 |

| angle | value (degrees) |
| --- | --- |
| N1-C2-C3 | 110.0 |
| N1-C2-C10 | 111.6 |
| C3-C2-C10 | 112.2 |
| C2-C3-C4 | 113.7 |
| C3-C4-C5 | 120.3 |
| C3-C4-C9 | 121.1 |
| C5-C4-C9 | 118.6 |
| C4-C5-C6 | 120.8 |
| C5-C6-C7 | 120.1 |
| C6-C7-C8 | 119.6 |
| C7-C8-C9 | 120.2 |
| C8-C9-C4 | 120.7 |
| C2-C10-N11 | 110.3 |
| C10-N11-O12 | 118.3 |

### N[C@@H](Cc1ccccc1)c1ccc(F)cc1

| bond | length (Å) |
| --- | --- |
| N1-C2 | 1.460 |
| C2-C3 | 1.536 |
| C3-C4 | 1.503 |
| C4:C5 | 1.395 |
| C5:C6 | 1.392 |
| C6:C7 | 1.390 |
| C7:C8 | 1.391 |
| C8:C9 | 1.389 |
| C2-C10 | 1.509 |
| C10:C11 | 1.393 |
| C11:C12 | 1.391 |
| C12:C13 | 1.382 |
| C13-F14 | 1.345 |
| C13:C15 | 1.383 |
| C15:C16 | 1.390 |
| C9:C4 | 1.396 |
| C16:C10 | 1.395 |
| N1-H17 | 1.013 |
| N1-H18 | 1.012 |
| C2-H19 | 1.098 |
| C3-H20 | 1.091 |
| C3-H21 | 1.091 |
| C5-H22 | 1.082 |
| C6-H23 | 1.081 |
| C7-H24 | 1.081 |
| C8-H25 | 1.081 |
| C9-H26 | 1.083 |
| C11-H27 | 1.083 |
| C12-H28 | 1.080 |
| C15-H29 | 1.080 |
| C16-H30 | 1.080 |

| angle | value (degrees) |
| --- | --- |
| N1-C2-C3 | 108.8 |
| N1-C2-C10 | 110.2 |
| C3-C2-C10 | 110.3 |
| C2-C3-C4 | 112.2 |
| C3-C4-C5 | 121.1 |
| C3-C4-C9 | 120.3 |
| C5-C4-C9 | 118.5 |
| C4-C5-C6 | 120.8 |
| C5-C6-C7 | 120.1 |
| C6-C7-C8 | 119.6 |
| C7-C8-C9 | 120.1 |
| C8-C9-C4 | 120.9 |
| C2-C10-C11 | 120.2 |
| C2-C10-C16 | 120.9 |

### N[C@@H](Cc1ccccc1)c1ccc([N+](=O)[O-])cc1

| bond | length (Å) |
| --- | --- |
| N1-C2 | 1.458 |
| C2-C3 | 1.537 |
| C3-C4 | 1.503 |
| C4:C5 | 1.395 |
| C5:C6 | 1.392 |
| C6:C7 | 1.390 |
| C7:C8 | 1.392 |
| C8:C9 | 1.389 |
| C2-C10 | 1.509 |
| C10:C11 | 1.396 |
| C11:C12 | 1.388 |
| C12:C13 | 1.386 |
| C13-N14 | 1.467 |
| N14=O15 | 1.222 |
| N14-O16 | 1.223 |
| C13:C17 | 1.386 |
| C17:C18 | 1.388 |
| C9:C4 | 1.396 |
| C18:C10 | 1.395 |
| N1-H19 | 1.013 |
| N1-H20 | 1.012 |
| C2-H21 | 1.098 |
| C3-H22 | 1.091 |
| C3-H23 | 1.091 |
| C5-H24 | 1.082 |
| C6-H25 | 1.081 |
| C7-H26 | 1.081 |
| C8-H27 | 1.081 |
| C9-H28 | 1.083 |
| C11-H29 | 1.080 |
| C12-H30 | 1.079 |
| C17-H31 | 1.078 |
| C18-H32 | 1.082 |

| angle | value (degrees) |
| --- | --- |
| N1-C2-C3 | 108.9 |
| N1-C2-C10 | 110.4 |
| C3-C2-C10 | 109.7 |
| C2-C3-C4 | 112.0 |
| C3-C4-C5 | 121.1 |
| C3-C4-C9 | 120.3 |
| C5-C4-C9 | 118.6 |
| C4-C5-C6 | 120.8 |
| C5-C6-C7 | 120.1 |
| C6-C7-C8 | 119.6 |
| C7-C8-C9 | 120.1 |
| C8-C9-C4 | 120.8 |
| C2-C10-C11 | 120.9 |
| C2-C10-C18 | 119.9 |

### N[C@@H](Cc1ccco1)c1ccc(Cl)cc1

| bond | length (Å) |
| --- | --- |
| N1-C2 | 1.459 |
| C2-C3 | 1.537 |
| C3-C4 | 1.483 |
| C4:C5 | 1.358 |
| C5:C6 | 1.434 |
| C6:C7 | 1.353 |
| C7:O8 | 1.361 |
| C2-C9 | 1.509 |
| C9:C10 | 1.393 |
| C10:C11 | 1.390 |
| C11:C12 | 1.388 |
| C12-Cl13 | 1.733 |
| C12:C14 | 1.388 |
| C14:C15 | 1.390 |
| O8:C4 | 1.366 |
| C15:C9 | 1.394 |
| N1-H16 | 1.012 |
| N1-H17 | 1.013 |
| C2-H18 | 1.097 |
| C3-H19 | 1.090 |
| C3-H20 | 1.091 |
| C5-H21 | 1.076 |
| C6-H22 | 1.075 |
| C7-H23 | 1.074 |
| C10-H24 | 1.083 |
| C11-H25 | 1.080 |
| C14-H26 | 1.080 |
| C15-H27 | 1.081 |

| angle | value (degrees) |
| --- | --- |
| N1-C2-C3 | 108.3 |
| N1-C2-C9 | 110.6 |
| C3-C2-C9 | 110.0 |
| C2-C3-C4 | 112.3 |
| C3-C4-C5 | 133.9 |
| C3-C4-O8 | 116.2 |
| C5-C4-O8 | 109.9 |
| C4-C5-C6 | 106.5 |
| C5-C6-C7 | 106.0 |
| C6-C7-O8 | 110.6 |
| C7-O8-C4 | 107.0 |
| C2-C9-C10 | 119.9 |
| C2-C9-C15 | 121.2 |
| C10-C9-C15 | 118.8 |

### N[C@@H](Cc1cccs1)B(O)O

| bond | length (Å) |
| --- | --- |
| N1-C2 | 1.472 |
| C2-C3 | 1.540 |
| C3-C4 | 1.497 |
| C4:C5 | 1.369 |
| C5:C6 | 1.423 |
| C6:C7 | 1.364 |
| C7:S8 | 1.713 |
| C2-B9 | 1.587 |
| B9-O10 | 1.362 |
| B9-O11 | 1.356 |
| S8:C4 | 1.724 |
| N1-H12 | 1.012 |
| N1-H13 | 1.015 |
| C2-H14 | 1.096 |
| C3-H15 | 1.091 |
| C3-H16 | 1.092 |
| C5-H17 | 1.080 |
| C6-H18 | 1.079 |
| C7-H19 | 1.076 |
| O10-H20 | 0.960 |
| O11-H21 | 0.967 |

| angle | value (degrees) |
| --- | --- |
| N1-C2-C3 | 114.7 |
| N1-C2-B9 | 108.5 |
| C3-C2-B9 | 114.2 |
| C2-C3-C4 | 112.7 |
| C3-C4-C5 | 127.5 |
| C3-C4-S8 | 122.1 |
| C5-C4-S8 | 110.3 |
| C4-C5-C6 | 113.4 |
| C5-C6-C7 | 112.2 |
| C6-C7-S8 | 111.6 |
| C7-S8-C4 | 92.4 |
| C2-B9-O10 | 119.4 |
| C2-B9-O11 | 119.8 |
| O10-B9-O11 | 120.8 |

### N[C@@H](Cc1cccs1)C(F)F

| bond | length (Å) |
| --- | --- |
| N1-C2 | 1.451 |
| C2-C3 | 1.529 |
| C3-C4 | 1.496 |
| C4:C5 | 1.368 |
| C5:C6 | 1.423 |
| C6:C7 | 1.364 |
| C7:S8 | 1.713 |
| C2-C9 | 1.518 |
| C9-F10 | 1.361 |
| C9-F11 | 1.364 |
| S8:C4 | 1.722 |
| N1-H12 | 1.012 |
| N1-H13 | 1.013 |
| C2-H14 | 1.093 |
| C3-H15 | 1.091 |
| C3-H16 | 1.089 |
| C5-H17 | 1.080 |
| C6-H18 | 1.079 |
| C7-H19 | 1.076 |
| C9-H20 | 1.088 |

| angle | value (degrees) |
| --- | --- |
| N1-C2-C3 | 109.3 |
| N1-C2-C9 | 113.2 |
| C3-C2-C9 | 110.8 |
| C2-C3-C4 | 113.8 |
| C3-C4-C5 | 128.2 |
| C3-C4-S8 | 121.2 |
| C5-C4-S8 | 110.6 |
| C4-C5-C6 | 113.2 |
| C5-C6-C7 | 112.4 |
| C6-C7-S8 | 111.5 |
| C7-S8-C4 | 92.4 |
| C2-C9-F10 | 109.6 |
| C2-C9-F11 | 109.9 |
| F10-C9-F11 | 106.7 |